**Enthalpies of isomers (computed, gas phase, 298.15 K)**

**C12H11F2NO (±0.03 eV)**

| isomer | enthalpy above the lowest of these (eV) |
| --- | --- |
| N#Cc1ccc([C@H](CC=O)CC(F)F)cc1 | 0.000 |
| C=C/C=C(\C(=O)c1ccc(N)cc1)C(F)F | 0.522 |

**C10H11BrO2S (±0.01 eV)**

| isomer | enthalpy above the lowest of these (eV) |
| --- | --- |
| CS(=O)(=O)c1cccc(/C=C/CBr)c1 | 0.000 |
| CS(=O)(=O)c1cccc(/C=C\CBr)c1 | 0.060 |

**C7H10N4O (±0.02 eV)**

| isomer | enthalpy above the lowest of these (eV) |
| --- | --- |
| CNc1ccnnc1NC(C)=O | 0.000 |
| CN(C)c1cnnc(C(N)=O)c1 | 0.196 |
| NC[C@H]1Cc2cnnnc2CO1 | 1.743 |

**C14H19FN4O3 (±0.04 eV)**

| isomer | enthalpy above the lowest of these (eV) |
| --- | --- |
| COC(=O)c1ccc(NC(=O)NC2CCNCC2)c(N)c1F | 0.000 |
| C[C@]12C[C@@H](C=O)CC[C@H]1[C@](N)(F)N[C@H]2C(=O)Oc1ccn[nH]1 | 0.964 |

**C7H10O2S (±0.009 eV)**

| isomer | enthalpy above the lowest of these (eV) |
| --- | --- |
| C=CCS/C=C/C(=O)OC | 0.000 |
| C=CCS/C=C\C(=O)OC | 0.002 |

**C6H8O2 (±0.016 eV)**

| isomer | enthalpy above the lowest of these (eV) |
| --- | --- |
| C=C=CCC(=O)OC | 0.000 |
| C=CC(=C=O)CCO | 0.054 |
| CC#C[C@H](O)C(C)=O | 0.239 |
| C#C[C@H](O)CC(C)=O | 0.369 |
| C=C(C)C(=O)[C@H]1CO1 | 0.434 |

**C5H8N2O (±0.016 eV)**

| isomer | enthalpy above the lowest of these (eV) |
| --- | --- |
| N#CN1CC[C@H](O)C1 | 0.000 |
| CC#CNC(=O)NC | 0.313 |
| C#CCNC(=O)CN | 0.669 |
| C#C[C@H](N)C(=O)NC | 0.680 |
| N#C[C@H]1CCN(O)C1 | 1.025 |

**C11H17NO (±0.02 eV)**

| isomer | enthalpy above the lowest of these (eV) |
| --- | --- |
| CCCN(C)Cc1ccccc1O | 0.000 |
| C=Cn1ccc(OCC(C)(C)C)c1 | 1.049 |
| CC(C)(C)c1cc(C2CCC2)on1 | 1.645 |